# Enthalpies of isomers of C10H18O3, calculated (isolated molecules, 298.15 K, machine-learned potential, ±0.2 kcal/mol)

isomer	relative enthalpy (kcal/mol)
CC(C)C[C@@H](C)OC(=O)C[C@@H]1CO1	0.0
CC(C)C[C@@H](C)OC(=O)C[C@H]1CO1	0.2